**Computed conformers (gas phase, atoms numbered as in the SMILES, hydrogens last, machine-learned potential, ±0.4 kJ/mol)**

CP(C)[C@@H]1CCS[C@@]2([P@@](C)CF)CCOCC[C@H]12:

conformer	shape	ΔE (kJ/mol)
1	C1-P2-C4-C5 -113°; S7-C8-P9-C10 66°; C8-P9-C11-F12 -61°	0.00
2	C1-P2-C4-C5 9°; S7-C8-P9-C10 73°; C8-P9-C11-F12 -53°; P2 on C4 axial; P9 on C8 axial; C13 on C8 equatorial; C17 on C18 equatorial	0.22
3	C1-P2-C4-C5 -62°; S7-C8-P9-C10 -9°; C8-P9-C11-F12 -60°; P2 on C4 axial; P9 on C8 axial; C13 on C8 equatorial; C17 on C18 equatorial	6.21
4	C1-P2-C4-C5 -171°; S7-C8-P9-C10 48°; C8-P9-C11-F12 -59°	13.66
5	C1-P2-C4-C5 -172°; S7-C8-P9-C10 52°; C8-P9-C11-F12 -169°	16.53

CP(C)[C@@H]1CCS[C@@]2([P@](C)CF)CCOCC[C@@H]12:

conformer	shape	ΔE (kJ/mol)
1	C1-P2-C4-C5 -40°; S7-C8-P9-C10 175°; C8-P9-C11-F12 69°	0.00
2	C1-P2-C4-C5 14°; S7-C8-P9-C10 165°; C8-P9-C11-F12 -176°; P2 on C4 axial; P9 on C8 axial; C13 on C8 equatorial; C17 on C18 axial	4.55
3	C1-P2-C4-C5 -39°; S7-C8-P9-C10 176°; C8-P9-C11-F12 -175°	6.62
4	C1-P2-C4-C5 -49°; S7-C8-P9-C10 171°; C8-P9-C11-F12 68°	6.76
5	C1-P2-C4-C5 172°; S7-C8-P9-C10 162°; C8-P9-C11-F12 69°	9.59

CP(C)[C@@H]1CCS[C@@]2([P@](C)CF)CCOCC[C@H]12:

conformer	shape	ΔE (kJ/mol)
1	C1-P2-C4-C5 -112°; S7-C8-P9-C10 165°; C8-P9-C11-F12 -177°	0.00
2	C1-P2-C4-C5 34°; S7-C8-P9-C10 149°; C8-P9-C11-F12 61°	11.14
3	C1-P2-C4-C5 -170°; S7-C8-P9-C10 42°; C8-P9-C11-F12 60°	18.05
4	C1-P2-C4-C5 -65°; S7-C8-P9-C10 173°; C8-P9-C11-F12 72°	18.33

CP(C)[C@@H]1CCS[C@]2([P@@](C)CF)CCOCC[C@@H]12:

conformer	shape	ΔE (kJ/mol)
1	C1-P2-C4-C5 -45°; S7-C8-P9-C10 -176°; C8-P9-C11-F12 -70°; P2 on C4 equatorial; P9 on C8 axial; C13 on C8 equatorial; C17 on C18 equatorial	0.00
2	C1-P2-C4-C5 -44°; S7-C8-P9-C10 -176°; C8-P9-C11-F12 175°; P2 on C4 equatorial; P9 on C8 axial; C13 on C8 equatorial; C17 on C18 equatorial	5.49
3	C1-P2-C4-C5 -148°; S7-C8-P9-C10 -175°; C8-P9-C11-F12 -70°; P2 on C4 equatorial; P9 on C8 axial; C13 on C8 equatorial; C17 on C18 equatorial	8.87
4	C1-P2-C4-C5 -45°; S7-C8-P9-C10 -65°; C8-P9-C11-F12 -172°; P2 on C4 equatorial; P9 on C8 axial; C13 on C8 equatorial; C17 on C18 equatorial	13.70
5	C1-P2-C4-C5 -161°; S7-C8-P9-C10 -175°; C8-P9-C11-F12 175°; P2 on C4 equatorial; P9 on C8 axial; C13 on C8 equatorial; C17 on C18 equatorial	19.42

CP(C)[C@@H]1CCSCC[C@@H]1CC(=O)[C@@H]1CCCc2ccccc21:

conformer	shape	ΔE (kJ/mol)
1	C1-P2-C4-C5 -176°; C9-C10-C11-C12 73°; C10-C11-C12-O13 -5°; C11-C12-C14-C15 58°	0.00
2	C1-P2-C4-C5 -63°; C9-C10-C11-C12 60°; C10-C11-C12-O13 25°; C11-C12-C14-C15 84°	1.94
3	C1-P2-C4-C5 -174°; C9-C10-C11-C12 74°; C10-C11-C12-O13 4°; C11-C12-C14-C15 -91°	5.30
4	C1-P2-C4-C5 22°; C9-C10-C11-C12 163°; C10-C11-C12-O13 117°; C11-C12-C14-C15 104°	8.20
5	C1-P2-C4-C5 -48°; C9-C10-C11-C12 73°; C10-C11-C12-O13 -4°; C11-C12-C14-C15 71°	9.79

CP(C)[C@@H]1CCSCC[C@H]1CC(=O)[C@@H]1CCCc2ccccc21:

conformer	shape	ΔE (kJ/mol)
1	C1-P2-C4-C5 -65°; C9-C10-C11-C12 -63°; C10-C11-C12-O13 98°; C11-C12-C14-C15 150°	0.00
2	C1-P2-C4-C5 -157°; C9-C10-C11-C12 -164°; C10-C11-C12-O13 34°; C11-C12-C14-C15 78°	0.03
3	C1-P2-C4-C5 -55°; C9-C10-C11-C12 -144°; C10-C11-C12-O13 20°; C11-C12-C14-C15 68°	8.07
4	C1-P2-C4-C5 -167°; C9-C10-C11-C12 68°; C10-C11-C12-O13 -20°; C11-C12-C14-C15 50°	9.26
5	C1-P2-C4-C5 37°; C9-C10-C11-C12 56°; C10-C11-C12-O13 47°; C11-C12-C14-C15 -168°	9.33